**Geometry (computed, gas phase, Å, at the energy minimum)**

35
C14H12ClN7O
H -1.78 -3.20 -2.06
N -2.50 -5.30 0.17
N 1.34 0.84 0.25
C -3.52 -2.27 -1.19
N 3.30 1.57 2.30
H -3.90 -2.04 -0.19
H 2.09 -2.20 1.33
O -1.31 -2.15 -0.36
C 0.02 -2.41 -0.49
C 1.74 -1.29 0.87
C -0.41 0.53 -1.41
N 0.75 -1.27 -0.07
C 0.89 4.65 1.18
C -1.07 1.68 -1.28
C 0.51 3.75 2.17
H 1.68 -3.54 -1.01
H 2.53 5.14 -0.13
Cl -0.58 -0.42 -2.86
H 0.26 5.48 0.90
N 3.11 0.38 1.96
H -0.92 2.25 -0.37
N 2.94 3.45 0.96
C 2.15 4.46 0.62
H -4.24 -2.88 -1.71
H -3.36 -1.34 -1.74
C 0.61 -3.52 -0.91
C -2.36 -4.28 -0.37
N 1.28 2.72 2.53
C 2.08 0.02 1.06
C 2.43 2.62 1.87
H -0.43 3.86 2.69
H -1.71 2.05 -2.06
C 0.55 0.05 -0.42
C -2.20 -3.00 -1.07
H 0.05 -4.42 -1.13
SMILES: C=C(Cl)c1nc(/N=N\c2ncccn2)cn1C(=C)O[C@H](C)C#N